Computed binding of pairs of molecules (gas phase, best geometry found, against the relaxed molecules far apart, from a machine-learned potential, ±0.1 kcal/mol):

pair: energy gained on contact (kcal/mol) | closest contact
NCCCBr with ethane, CC: 2.2 | H···H 2.47 Å
Cl/C=C/Br with water, O: 3.7 | H···O 2.23 Å
CC(=N)[N+](=O)[O-] with fluoroform, FC(F)F: 3.7 | O···H 2.52 Å
O=C[C@@H]1N[C@@H]1Cl with chloromethane, CCl: 4.3 | H···Cl 2.71 Å
C=C[SiH2]CCF with methyl formate, COC=O: 4.6 | F···H 2.39 Å
C#CCSC with N-methylacetamide, CNC(C)=O: 6.5 | H···H 2.63 Å

21
NCCCBr and CC, energy gained on contact 2.2 kcal/mol
N 0.5218 1.3148 -1.4743
C 1.8165 1.1168 -0.8231
C 2.1741 -0.3605 -0.8132
C 1.2043 -1.2102 -0.0221
Br 1.3304 -0.8408 1.8912
H 0.6103 1.1939 -2.4749
H 0.1887 2.2570 -1.3242
H 1.7336 1.4705 0.2044
H 2.6307 1.6761 -1.2949
H 3.1855 -0.4952 -0.4291
H 2.1684 -0.7344 -1.8426
H 1.4149 -2.2698 -0.1170
H 0.1746 -1.0008 -0.2927
C -2.5662 -1.0053 1.1028
C -2.2225 0.4778 1.0985
H -1.6851 -1.6102 1.3149
H -3.3121 -1.2370 1.8623
H -2.9669 -1.3210 0.1398
H -3.1093 1.0850 0.9180
H -1.4942 0.7114 0.3223
H -1.7976 0.7820 2.0540

9
Cl/C=C/Br and O, energy gained on contact 3.7 kcal/mol
Cl -2.2545 -1.6764 -0.5622
C -1.0187 -0.4963 -0.3399
C -1.1812 0.7341 -0.8062
Br 0.1499 2.0465 -0.5800
H -0.1441 -0.8407 0.1905
H -2.0560 1.0759 -1.3344
O 1.8899 -0.5389 1.0647
H 1.9225 0.3834 0.8015
H 2.6921 -0.6876 1.5660

15
CC(=N)[N+](=O)[O-] and FC(F)F, energy gained on contact 3.7 kcal/mol
C 1.5420 0.9377 -0.4694
C 0.1582 1.4727 -0.4609
N -0.3747 2.2127 -1.3169
N -0.6747 1.0346 0.7444
O -0.1207 0.3314 1.5756
O -1.8315 1.4090 0.7906
H 1.5264 -0.1497 -0.4900
H 2.0409 1.3203 -1.3531
H 2.0775 1.2413 0.4268
H -1.3409 2.4138 -1.0542
F 0.7030 -2.5652 0.2819
C -0.6182 -2.4274 0.3835
F -1.0144 -1.5701 -0.5629
F -1.1827 -3.6042 0.1390
H -0.8903 -2.0570 1.3659